Computed torsional profiles (isolated molecules, the rest relaxed at each angle, atoms numbered as in the SMILES, hydrogens last, ±0.1 kcal/mol)

N#CCO[SiH3]:

| C2-C3-O4-Si5 angle (degrees) | torsional energy (kcal/mol) |
| --- | --- |
| 0 | 1.0 |
| 30 | 0.6 |
| 60 | 0.0 |
| 90 | 0.2 |
| 120 | 0.9 |
| 150 | 0.8 |
| 180 | 0.6 |
| 210 | 0.8 |
| 240 | 0.9 |
| 270 | 0.2 |
| 300 | 0.0 |
| 330 | 0.6 |

CC=C=Cc1ccc(OC)cc1:

| C7-C8-O9-C10 angle (degrees) | torsional energy (kcal/mol) |
| --- | --- |
| 0 | 0.0 |
| 30 | 1.1 |
| 60 | 2.8 |
| 90 | 3.1 |
| 120 | 2.8 |
| 150 | 1.3 |
| 180 | 0.2 |
| 210 | 1.3 |
| 240 | 2.8 |
| 270 | 3.1 |
| 300 | 2.8 |
| 330 | 1.1 |

CC#C/C(=C/Br)C1CC1:

| C3-C4-C7-C8 angle (degrees) | torsional energy (kcal/mol) |
| --- | --- |
| 0 | 1.2 |
| 30 | 0.0 |
| 60 | 0.7 |
| 90 | 2.1 |
| 120 | 2.8 |
| 150 | 4.2 |
| 180 | 5.7 |
| 210 | 4.2 |
| 240 | 2.8 |
| 270 | 2.1 |
| 300 | 0.7 |
| 330 | 0.0 |